Conformers, calculated (gas phase, atoms numbered as in the SMILES, hydrogens last, ±0.1 kcal/mol)

Cc1ccc(CCC[N+](=O)[O-])cc1:

conformer: shape, energy above the lowest (kcal/mol)
1: C4-C5-C6-C7 -100°; C5-C6-C7-C8 64°; C6-C7-C8-N9 64°; C7-C8-N9-O10 58°, 0.00
2: C4-C5-C6-C7 89°; C5-C6-C7-C8 -179°; C6-C7-C8-N9 -61°; C7-C8-N9-O10 -57°, 0.94
3: C4-C5-C6-C7 70°; C5-C6-C7-C8 59°; C6-C7-C8-N9 179°; C7-C8-N9-O10 85°, 1.13
4: C4-C5-C6-C7 89°; C5-C6-C7-C8 -180°; C6-C7-C8-N9 179°; C7-C8-N9-O10 -89°, 1.61
5: C4-C5-C6-C7 76°; C5-C6-C7-C8 64°; C6-C7-C8-N9 -79°; C7-C8-N9-O10 142°, 2.00

C(/Cc1ccccc1)=N/COc1ccccc1:

1: N9-C1-C2-C3 -124°; C1-C2-C3-C4 74°; C1-N9-C10-O11 60°; N9-C10-O11-C12 74°; C10-O11-C12-C13 168°, 0.00
2: N9-C1-C2-C3 -124°; C1-C2-C3-C4 -115°; C1-N9-C10-O11 59°; N9-C10-O11-C12 74°; C10-O11-C12-C13 -12°, 0.01
3: N9-C1-C2-C3 163°; C1-C2-C3-C4 109°; C1-N9-C10-O11 30°; N9-C10-O11-C12 71°; C10-O11-C12-C13 177°, 0.43
4: N9-C1-C2-C3 145°; C1-C2-C3-C4 102°; C1-N9-C10-O11 51°; N9-C10-O11-C12 74°; C10-O11-C12-C13 168°, 0.67

C(/Cc1ccccc1)=N\COc1ccccc1:

1: N9-C1-C2-C3 109°; C1-C2-C3-C4 -73°; C1-N9-C10-O11 4°; N9-C10-O11-C12 80°; C10-O11-C12-C13 -11°, 0.00
2: N9-C1-C2-C3 109°; C1-C2-C3-C4 93°; C1-N9-C10-O11 4°; N9-C10-O11-C12 77°; C10-O11-C12-C13 174°, 0.04
3: N9-C1-C2-C3 112°; C1-C2-C3-C4 -69°; C1-N9-C10-O11 4°; N9-C10-O11-C12 80°; C10-O11-C12-C13 171°, 0.04
4: N9-C1-C2-C3 -126°; C1-C2-C3-C4 50°; C1-N9-C10-O11 -8°; N9-C10-O11-C12 -78°; C10-O11-C12-C13 -177°, 0.40
5: N9-C1-C2-C3 131°; C1-C2-C3-C4 -35°; C1-N9-C10-O11 10°; N9-C10-O11-C12 77°; C10-O11-C12-C13 177°, 0.45